## Geometry (computed, isolated molecules, Å, at the energy minimum)

### CO[C@](O)(CCl)Cc1ccc(C(F)(F)F)cc1, C11H12ClF3O2

Rotational constants (GHz): 1.145, 0.161, 0.158

29
CO[C@](O)(CCl)Cc1ccc(C(F)(F)F)cc1
C -1.8091 -0.9770 2.7110
O -1.0027 -0.0984 1.9403
C 0.3692 -0.3758 1.9462
O 0.6431 -1.6506 1.4163
C 0.9638 -0.4624 3.3491
Cl 0.6536 1.0046 4.2989
C 1.0176 0.7360 1.1165
C 0.6141 0.6676 -0.3291
C 1.4264 0.0141 -1.2576
C 1.0437 -0.0957 -2.5890
C -0.1631 0.4555 -3.0019
C -0.5928 0.2907 -4.4286
F -1.5263 1.1787 -4.7817
F 0.4330 0.4295 -5.2773
F -1.1104 -0.9282 -4.6486
C -0.9826 1.1141 -2.0914
C -0.5931 1.2175 -0.7632
H -1.5580 -2.0181 2.5113
H -2.8348 -0.7893 2.4096
H -1.7090 -0.7666 3.7772
H 0.4127 -1.6309 0.4810
H 0.5335 -1.3033 3.8831
H 2.0378 -0.5975 3.2792
H 2.0990 0.6321 1.2042
H 0.7282 1.6895 1.5538
H 2.3709 -0.4049 -0.9354
H 1.6823 -0.5963 -3.3026
H -1.9166 1.5447 -2.4207
H -1.2305 1.7205 -0.0507

### CO[C@H]1C[C@H]2CCCCC[C@@H]21, C10H18O

Rotational constants (GHz): 1.933, 0.752, 0.594

29
CO[C@H]1C[C@H]2CCCCC[C@@H]21
C -3.6091 0.1050 -0.0760
O -2.7477 0.6681 -1.0398
C -1.5457 -0.0446 -1.1348
C -0.5117 0.5493 -2.0930
C 0.5802 0.0879 -1.1016
C 1.7850 0.9590 -0.8276
C 2.6646 0.4117 0.2951
C 1.9417 0.0913 1.6094
C 1.0686 -1.1722 1.5642
C -0.3843 -0.9557 1.1180
C -0.5025 0.0624 -0.0005
H -3.8366 -0.9388 -0.3146
H -3.1678 0.1450 0.9240
H -4.5286 0.6826 -0.0833
H -1.7478 -1.1004 -1.3633
H -0.4834 0.1822 -3.1159
H -0.5997 1.6361 -2.0907
H 0.8914 -0.9334 -1.3423
H 2.3864 1.0750 -1.7332
H 1.4290 1.9579 -0.5560
H 3.1573 -0.5025 -0.0498
H 3.4606 1.1319 0.4952
H 1.3458 0.9517 1.9282
H 2.7050 -0.0479 2.3769
H 1.5485 -1.8904 0.8943
H 1.0596 -1.6415 2.5493
H -0.9832 -0.6338 1.9732
H -0.7996 -1.9135 0.7922
H -0.5759 1.0773 0.4022

### O=C(c1nccnn1)[C@]1(O)CCCCNC1, C10H14N4O2

Rotational constants (GHz): 1.303, 0.319, 0.289

30
O=C(c1nccnn1)[C@]1(O)CCCCNC1
O -0.9930 -1.9147 1.4884
C -0.5514 -1.4934 0.4465
C -0.7335 -2.2995 -0.8214
N -0.1438 -3.4991 -0.8637
C -0.3619 -4.1673 -1.9831
C -1.1681 -3.6341 -2.9882
N -1.7432 -2.4449 -2.8653
N -1.5080 -1.7509 -1.7531
C 0.1664 -0.1589 0.3207
O 0.9940 -0.2390 -0.8208
C 0.9989 0.0944 1.5732
C 1.6698 1.4650 1.6244
C 0.6799 2.6169 1.8022
C 0.0895 3.1608 0.5054
N -0.2349 2.1097 -0.4606
C -0.9061 0.9300 0.0645
H 0.0996 -5.1406 -2.0856
H -1.3659 -4.1655 -3.9074
H 1.0151 0.6730 -1.1542
H 0.3609 -0.0350 2.4493
H 1.7603 -0.6865 1.6108
H 2.3574 1.4601 2.4710
H 2.2791 1.6206 0.7314
H -0.1216 2.2895 2.4680
H 1.1648 3.4535 2.3069
H -0.7897 3.7675 0.7523
H 0.8153 3.8205 0.0276
H -0.7657 2.5002 -1.2238
H -1.5890 0.5527 -0.6948
H -1.4752 1.1151 0.9793

### C=C[C@H](O/C=C/c1ccc(C)cc1)S(C)(=O)=O, C13H16O3S

Rotational constants (GHz): 1.031, 0.166, 0.150

33
C=C[C@H](O/C=C/c1ccc(C)cc1)S(C)(=O)=O
C 1.8499 4.3956 -0.4571
C 0.5417 4.2972 -0.6796
C -0.2028 3.0026 -0.6638
O 0.6624 1.9332 -0.4218
C 0.0906 0.7816 0.0673
C 0.8606 -0.2621 0.3736
C 0.3533 -1.5393 0.8803
C 1.2169 -2.3924 1.5716
C 0.7696 -3.6026 2.0859
C -0.5540 -4.0063 1.9240
C -1.0282 -5.3306 2.4518
C -1.4141 -3.1595 1.2237
C -0.9714 -1.9521 0.7022
S -1.0734 2.7559 -2.2458
C 0.2409 2.5417 -3.4013
O -1.7745 3.9724 -2.5374
O -1.7915 1.5172 -2.1471
H 2.4496 3.5240 -0.2427
H 2.3352 5.3598 -0.4765
H -0.0637 5.1668 -0.8952
H -1.0299 3.0353 0.0553
H -0.9859 0.7941 0.1621
H 1.9330 -0.1576 0.2598
H 2.2485 -2.0973 1.7152
H 1.4594 -4.2414 2.6227
H -0.8307 -6.1283 1.7344
H -0.5187 -5.5876 3.3790
H -2.0996 -5.3161 2.6431
H -2.4442 -3.4562 1.0727
H -1.6569 -1.3373 0.1342
H 0.8255 3.4552 -3.4496
H -0.2421 2.3388 -4.3541
H 0.8444 1.6953 -3.0870

### C=C[C@H](O/C=C\c1ccc(C)cc1)S(C)(=O)=O, C13H16O3S

Rotational constants (GHz): 0.864, 0.204, 0.194

33
C=C[C@H](O/C=C\c1ccc(C)cc1)S(C)(=O)=O
C -0.6737 3.2967 1.2223
C 0.5652 3.2267 1.7033
C 1.5925 2.2656 1.2032
O 1.0446 1.4047 0.2476
C 1.9239 0.8210 -0.6291
C 1.5711 -0.1764 -1.4449
C 0.2959 -0.8808 -1.5653
C 0.2174 -1.9429 -2.4753
C -0.9513 -2.6710 -2.6385
C -2.0945 -2.3678 -1.8993
C -3.3692 -3.1373 -2.0968
C -2.0205 -1.3127 -0.9919
C -0.8534 -0.5774 -0.8235
S 2.2863 1.2927 2.5773
C 0.9280 0.2936 3.0935
O 3.2914 0.4363 2.0192
O 2.6225 2.2173 3.6211
H -1.3736 4.0156 1.6210
H -1.0039 2.6538 0.4199
H 0.8997 3.8734 2.5029
H 2.4756 2.7927 0.8221
H 2.9269 1.2243 -0.6193
H 2.3630 -0.5154 -2.0995
H 1.0928 -2.2011 -3.0574
H -0.9757 -3.4889 -3.3471
H -4.0127 -3.0617 -1.2224
H -3.9258 -2.7534 -2.9529
H -3.1667 -4.1909 -2.2825
H -2.8933 -1.0596 -0.4031
H -0.8352 0.2338 -0.1133
H 0.1282 0.9357 3.4503
H 0.6080 -0.3226 2.2578
H 1.3164 -0.3236 3.9003

### CC[C@H](CC#N)C(C)=O, C7H11NO

Rotational constants (GHz): 2.273, 1.159, 0.944

20
CC[C@H](CC#N)C(C)=O
C 2.0224 -0.9550 0.6864
C 1.4124 0.4268 0.4983
C 0.0966 0.3922 -0.2770
C -0.4404 1.8155 -0.4701
C -1.6442 1.8227 -1.3018
N -2.5886 1.7678 -1.9667
C -0.9424 -0.4197 0.4968
C -1.5028 -1.6413 -0.1680
O -1.2839 -0.0567 1.6005
H 2.9758 -0.8904 1.2066
H 1.3689 -1.5981 1.2762
H 2.1980 -1.4396 -0.2747
H 2.1126 1.0716 -0.0364
H 1.2217 0.8874 1.4692
H 0.2576 -0.0649 -1.2558
H -0.6813 2.2419 0.5036
H 0.3145 2.4424 -0.9436
H -2.0022 -1.3445 -1.0922
H -0.6902 -2.3159 -0.4424
H -2.2045 -2.1422 0.4910